Geometry, calculated (isolated molecules, Å, at the energy minimum):

c1ncc2c(n1)[C@H]1CCCCCC[C@H]21, C12H16N2:

Rotational constants (GHz): 1.467, 0.469, 0.377

30
c1ncc2c(n1)[C@H]1CCCCCC[C@H]21 C12H16N2
C -0.6122 1.1683 -2.1809
C -0.6681 0.3426 1.7661
H -0.9508 1.0604 -3.2130
H -2.2655 2.9141 0.1026
C 0.9197 -1.5726 1.0073
C 2.9629 -1.7761 -0.1640
C 0.3040 -0.0115 -1.8638
N 1.1710 -2.5419 1.8682
H -2.0553 1.9111 2.1648
H -0.9642 -0.2484 2.6354
H 1.1647 0.0179 -2.5365
H -0.2182 -0.9509 -2.0687
H -0.5859 2.4681 0.0915
H -0.0324 2.0949 -2.1453
C 0.7960 -0.0306 -0.4306
H -2.5988 1.8570 -1.8247
N 3.2622 -2.7798 0.6834
C 2.3788 -3.0935 1.6324
C -1.8333 1.2317 1.3398
H -2.2608 0.3253 -1.0778
C -1.5973 2.0532 0.0689
C -1.8344 1.3136 -1.2685
C 1.7568 -1.1308 -0.0037
C -0.1910 -0.5991 0.6796
H 3.7012 -1.5436 -0.9206
H 1.1714 0.9545 -0.1433
H 2.6687 -3.8977 2.2950
H -1.0365 -1.1169 0.2193
H -2.7264 0.6155 1.2023
H 0.1735 0.9652 2.0848

CC(=O)N[C@@H]1C=C[C@H]([SiH3])C=C1, C8H13NOSi:

Rotational constants (GHz): 1.857, 0.507, 0.477

24
CC(=O)N[C@@H]1C=C[C@H]([SiH3])C=C1 C8H13NOSi
C -0.5399 1.4562 0.1791
C -2.0075 -0.9378 0.4752
C -1.7287 -0.1204 1.6946
N 0.7719 -0.0060 -1.2721
H -0.9885 1.9083 2.1740
C -0.5692 0.4940 -0.9743
H -2.6563 0.0553 2.2492
H -1.2482 -2.3965 3.2007
H 3.1164 -0.8674 -1.7181
H -1.7073 -1.3030 -1.5696
H 1.1518 -0.7102 -0.6635
Si -0.6069 -1.1136 2.8470
H -2.6532 -1.7999 0.5921
O 1.2517 1.6230 -2.7673
H -0.8702 1.0252 -1.8784
C -1.0622 1.1792 1.3759
H -0.3364 -0.3491 4.0811
H -0.0471 2.4034 0.0010
H 3.2453 -0.0366 -3.2826
H 0.6640 -1.3788 2.1426
C 1.6060 0.6495 -2.1247
C -1.4857 -0.6654 -0.7232
C 3.0014 0.0850 -2.2308
H 3.6988 0.8056 -1.8078

CC(=O)N[C@@H]1C=C[C@@H]([SiH3])C=C1, C8H13NOSi:

Rotational constants (GHz): 2.759, 0.422, 0.407

24
CC(=O)N[C@@H]1C=C[C@@H]([SiH3])C=C1 C8H13NOSi
C -2.9929 1.1037 -2.7054
H -0.6264 1.8080 0.7176
C 0.3980 -1.3300 -0.3420
H -3.9516 0.6542 -2.9483
H -0.6315 0.3636 -2.1022
H 3.1773 0.0982 0.6375
Si 2.4438 -0.8924 2.7331
C 2.1869 -0.2135 0.9864
H 2.3225 -2.1182 -0.1289
C -2.5316 0.5631 -1.3742
H 1.6493 1.8622 1.5283
H -1.4277 -0.6338 0.5369
C 0.0109 0.9394 0.6117
O -3.2738 0.5003 -0.4099
H 2.9942 0.1698 3.5999
N -1.2341 0.1512 -1.3261
H 0.0585 -2.1594 -0.9496
C 1.6535 -1.3003 0.1107
C 1.2690 0.9646 1.0556
H -3.1423 2.1774 -2.6072
H -2.2860 0.9145 -3.5103
C -0.6061 -0.2494 -0.0715
H 1.1467 -1.3493 3.2638
H 3.3935 -2.0238 2.6943

FC(F)(F)c1ccc(C2=C[C@H]3CC[C@@H]2C3)cc1, C14H13F3:

Rotational constants (GHz): 1.569, 0.193, 0.185

30
FC(F)(F)c1ccc(C2=C[C@H]3CC[C@@H]2C3)cc1 C14H13F3
H -1.4077 3.0567 1.0464
H 1.3340 -0.7790 -3.7235
C 2.4648 -1.2367 -1.9560
C 1.5044 -0.5036 0.1207
C 3.5868 -1.8657 -2.7227
C -0.6946 0.6526 0.1870
F 3.1439 -2.5442 -3.7886
H 0.3687 1.3557 2.0050
F 4.4500 -0.9473 -3.1852
C 0.3573 -0.0814 -1.9491
C 2.5303 -1.1334 -0.5735
C -2.8231 0.1426 2.0095
H -1.9529 2.5136 2.6620
C -1.9800 0.7922 -0.1917
C -1.6840 2.1965 1.6534
H -3.2258 -0.7606 1.5561
H 3.3742 -1.5455 -0.0403
H -3.7144 1.7773 0.7708
C 1.3772 -0.7047 -2.6463
H -0.4782 0.3429 -2.4884
H -1.2344 0.1666 3.5220
C -0.6196 1.0911 1.6384
C 0.3980 0.0221 -0.5522
C -1.3447 -0.0158 2.4534
H -3.4598 0.4107 2.8522
H 1.5580 -0.4349 1.1980
H -0.9441 -1.0042 2.2356
C -2.7553 1.3178 0.9917
H -2.4234 0.4367 -1.1109
F 4.2945 -2.7180 -1.9738

Nc1cocc1CO, C5H7NO2:

Rotational constants (GHz): 3.497, 1.843, 1.279

15
Nc1cocc1CO C5H7NO2
H -2.5963 -0.8894 -1.4001
H -1.7216 -1.6547 0.6577
H 0.7721 2.2884 -1.3853
C 0.6899 0.7212 -0.1160
O 2.0688 -0.4603 1.1950
H 2.8302 1.2428 0.2703
H 0.7851 -1.9716 1.7772
N 0.0987 1.7015 -0.9198
H -2.0815 0.0809 0.5917
C 0.8662 -1.0756 1.1890
H -0.5266 1.2840 -1.5941
O -1.6564 -0.7883 -1.2395
C -0.0245 -0.4041 0.4192
C -1.4545 -0.7122 0.1748
C 1.9505 0.6373 0.3799

COCC(=O)[C@H](O)CN, C5H11NO3:

Rotational constants (GHz): 2.332, 1.096, 0.927

20
COCC(=O)[C@H](O)CN C5H11NO3
H 0.8600 -1.3017 0.1616
O -0.7755 -0.3331 -1.5115
H 0.7201 1.0382 -1.0835
H 0.6798 -0.4344 -2.9820
C 0.7230 -0.9539 1.1842
C -0.6403 -0.2908 1.3043
H -0.7782 -1.4297 -3.2073
O -0.9700 2.0373 1.0032
C -0.6936 0.9812 0.4776
O -0.8938 0.0250 2.6513
H 2.6716 -0.3915 1.4559
H -1.1093 0.9681 2.6625
C -0.3666 0.9093 -0.9922
N 1.7541 0.0294 1.5003
H 1.6223 0.3464 2.4528
H -0.8504 0.3259 -3.4749
H 0.7185 -1.8259 1.8448
H -0.8605 1.7421 -1.4997
H -1.4037 -0.9740 0.9201
C -0.4076 -0.4678 -2.8674